Relaxed molecules: calculated positions (Å); atoms in no particular order

23
C9H12O2
H 0.765 0.141 -2.242
H 1.066 1.475 0.010
O 3.005 -1.408 2.430
C -0.702 -1.216 -0.512
C -1.172 1.498 0.167
C 2.393 -0.912 1.332
H -1.354 1.378 1.235
C -2.191 0.718 -0.706
H -2.926 0.176 -0.115
C -0.060 0.658 -1.757
O 3.004 -0.457 0.402
C 0.192 0.889 -0.261
H -0.307 1.576 -2.295
H 3.952 -1.308 2.278
C 0.894 -1.008 1.458
H -1.041 -2.229 -0.354
H -1.753 -0.686 -2.391
H 0.642 -2.041 1.699
H -2.726 1.389 -1.377
H -1.196 2.564 -0.059
H 0.616 -0.412 2.332
C 0.179 -0.541 0.241
C -1.280 -0.246 -1.518

Bonds of each atom but hydrogen, with their lengths:
O3: C6 1.351, H14 0.964
C4: H16 1.080, C22 1.341, C23 1.512
C5: H7 1.090, C8 1.552, C12 1.554, H20 1.090
C6: O3 1.351, O11 1.202, C15 1.507
C8: C5 1.552, H9 1.088, H19 1.089, C23 1.555
C10: H1 1.088, C12 1.535, H13 1.092, C23 1.537
O11: C6 1.202
C12: H2 1.087, C5 1.554, C10 1.535, C22 1.516
C15: C6 1.507, H18 1.090, H21 1.094, C22 1.487
C22: C4 1.341, C12 1.516, C15 1.487
C23: C4 1.512, C8 1.555, C10 1.537, H17 1.086

Double bonds: C4=C22, C6=O11

SMILES: O=C(O)CC1=C[C@H]2CC[C@@H]1C2

Atoms in the order of the SMILES: O11, C6, O3, C15, C22, C4, C23, C8, C5, C12, C10

---

28
C11H16O
C 1.263 0.303 1.417
H -1.515 1.327 -0.364
C 0.598 0.327 -1.753
H 0.605 1.873 4.352
H -1.841 -2.130 -1.633
H -2.103 0.824 -1.951
C -0.955 -1.642 -2.037
H 0.245 0.815 -2.665
H -2.594 -0.069 -0.507
H 2.097 -1.139 -1.209
H -1.167 -1.310 -3.052
C -1.020 -0.066 2.094
C -1.769 0.464 -0.978
C 0.010 -0.258 1.178
H 1.672 -1.162 -2.915
C -0.806 0.702 3.232
H 0.848 1.131 -1.058
C 1.833 -0.509 -2.058
C -0.576 -0.458 -1.167
C 0.439 1.279 3.466
H 2.685 0.131 -2.288
H 2.068 0.121 0.721
H -1.610 0.846 3.940
H -0.147 -2.370 -2.066
H -1.978 -0.531 1.908
H 2.446 1.502 2.738
O -0.197 -1.075 0.094
C 1.471 1.072 2.558

Bonds of each atom but hydrogen, with their lengths:
C1: C14 1.394, H22 1.080, C28 1.392
C3: H8 1.093, H17 1.092, C18 1.522, C19 1.529
C7: H5 1.089, H11 1.089, C19 1.517, H24 1.088
C12: C14 1.392, C16 1.389, H25 1.081
C13: H2 1.089, H6 1.090, H9 1.089, C19 1.520
C14: C1 1.394, C12 1.392, O27 1.373
C16: C12 1.389, C20 1.392, H23 1.081
C18: C3 1.522, H10 1.090, H15 1.089, H21 1.090
C19: C3 1.529, C7 1.517, C13 1.520, O27 1.454
C20: H4 1.080, C16 1.392, C28 1.390
O27: C14 1.373, C19 1.454
C28: C1 1.392, C20 1.390, H26 1.081

Aromatic bonds: C1:C14, C1:C28, C12:C14, C12:C16, C16:C20, C20:C28

SMILES: CCC(C)(C)Oc1ccccc1

Atoms in the order of the SMILES: C18, C3, C19, C13, C7, O27, C14, C1, C28, C20, C16, C12

---

21
C7H9N3O2
O -1.352 -0.120 1.005
O -2.157 -0.815 -1.480
N -0.008 -0.713 -0.834
H -1.012 -1.834 -3.649
C -1.002 -1.180 -1.641
H 0.475 -2.283 -2.788
C -0.603 -2.167 -2.700
N -0.807 2.610 -0.957
H -1.050 -3.130 -2.460
C 1.876 1.604 3.016
C 0.933 0.453 1.064
H -2.090 -0.316 0.407
H 1.778 0.752 0.444
C -0.299 0.275 0.185
H -0.157 1.194 2.771
C -0.622 1.572 -0.481
H 0.942 -1.007 -0.972
H 1.148 -0.519 1.507
C 0.697 1.487 2.162
N 2.828 1.669 3.671
H 0.480 2.465 1.731

Bonds of each atom but hydrogen, with their lengths:
O1: H12 0.970, C14 1.392
O2: C5 1.222
N3: C5 1.363, C14 1.449, H17 1.004
C5: O2 1.222, N3 1.363, C7 1.502
C7: H4 1.086, C5 1.502, H6 1.088, H9 1.088
N8: C16 1.157
C10: C19 1.460, N20 1.157
C11: H13 1.090, C14 1.524, H18 1.090, C19 1.527
C14: O1 1.392, N3 1.449, C11 1.524, C16 1.493
C16: N8 1.157, C14 1.493
C19: C10 1.460, C11 1.527, H15 1.089, H21 1.091
N20: C10 1.157

Double bond: O2=C5
Triple bonds: N8#C16, C10#N20

SMILES: CC(=O)N[C@](O)(C#N)CCC#N

Atoms in the order of the SMILES: C7, C5, O2, N3, C14, O1, C16, N8, C11, C19, C10, N20

---

16
C7H8O
H -2.951 0.077 -0.080
O -1.243 -1.783 -1.049
C 2.193 1.487 1.302
C 0.904 -1.570 -0.207
H -0.088 1.050 -0.632
C 2.032 0.374 0.863
H 2.857 -1.542 0.506
C -0.449 -1.035 -0.511
C -0.815 0.385 -0.159
C 1.952 -0.961 0.378
H 1.023 -2.600 -0.515
C -2.234 0.736 -0.565
H -2.368 0.629 -1.639
H -0.661 0.517 0.914
H 2.309 2.473 1.682
H -2.460 1.764 -0.287

Bonds of each atom but hydrogen, with their lengths:
O2: C8 1.216
C3: C6 1.207, H15 1.063
C4: C8 1.486, C10 1.346, H11 1.082
C6: C3 1.207, C10 1.423
C8: O2 1.216, C4 1.486, C9 1.508
C9: H5 1.093, C8 1.508, C12 1.517, H14 1.092
C10: C4 1.346, C6 1.423, H7 1.083
C12: H1 1.088, C9 1.517, H13 1.088, H16 1.089

Double bonds: O2=C8, C4=C10
Triple bond: C3#C6

C10=C4 Z: C6 and C8 on the same side

SMILES: C#C/C=C\C(=O)CC

Atoms in the order of the SMILES: C3, C6, C10, C4, C8, O2, C9, C12

---

27
C8H15NO3
C 1.998 -1.309 -1.467
H -2.169 0.732 -0.662
H -1.437 -2.836 2.193
C -0.371 1.613 0.129
C 1.080 -0.239 0.415
H 1.811 -0.883 2.289
H 0.277 -3.029 2.632
H -0.650 1.462 1.173
O -0.697 0.941 -2.868
H 0.155 2.569 0.053
C -1.631 1.680 -0.728
C 0.961 -0.314 1.917
H -2.280 2.454 -0.315
C -0.428 -2.484 2.003
H 0.000 0.645 -2.266
H 0.961 0.678 2.357
N 0.527 0.579 -0.375
C -0.332 -1.017 2.320
O -1.222 -0.409 2.868
H 2.422 -0.391 -1.868
H -0.142 -2.674 0.970
H 1.027 -1.484 -1.924
H -0.759 2.919 -2.250
H -2.286 2.173 -2.717
C -1.351 1.997 -2.189
O 1.875 -1.226 -0.047
H 2.661 -2.147 -1.649

Bonds of each atom but hydrogen, with their lengths:
C1: H20 1.088, H22 1.087, O26 1.428, H27 1.084
C4: H8 1.091, H10 1.094, C11 1.525, N17 1.459
C5: C12 1.509, N17 1.265, O26 1.349
O9: H15 0.967, C25 1.416
C11: H2 1.092, C4 1.525, H13 1.091, C25 1.521
C12: C5 1.509, H6 1.088, H16 1.085, C18 1.526
C14: H3 1.085, H7 1.091, C18 1.504, H21 1.089
N17: C4 1.459, C5 1.265
C18: C12 1.526, C14 1.504, O19 1.209
O19: C18 1.209
C25: O9 1.416, C11 1.521, H23 1.097, H24 1.088
O26: C1 1.428, C5 1.349

Double bonds: C5=N17, C18=O19

C5=N17 E: O26 and C4 on opposite sides

SMILES: CO/C(CC(C)=O)=N/CCCO

Atoms in the order of the SMILES: C1, O26, C5, C12, C18, C14, O19, N17, C4, C11, C25, O9

---

14
C3H6N2O3
O 1.841 -0.092 -0.463
H -0.312 -0.601 1.286
H 0.172 1.058 1.127
N -1.882 0.774 1.394
H 0.609 -1.344 -1.544
H -2.100 1.707 1.066
N 2.281 -1.360 0.047
O -1.555 0.370 -1.359
C 0.709 -0.283 -1.305
O 3.187 -1.225 0.768
H -2.620 0.185 1.030
C -0.613 0.354 0.845
H 0.869 0.271 -2.227
C -0.585 0.186 -0.662

Bonds of each atom but hydrogen, with their lengths:
O1: N7 1.436, C9 1.424
N4: H6 1.013, H11 1.012, C12 1.445
N7: O1 1.436, O10 1.166
O8: C14 1.209
C9: O1 1.424, H5 1.092, H13 1.087, C14 1.519
O10: N7 1.166
C12: H2 1.094, H3 1.091, N4 1.445, C14 1.517
C14: O8 1.209, C9 1.519, C12 1.517

Double bonds: N7=O10, O8=C14

SMILES: NCC(=O)CON=O

Atoms in the order of the SMILES: N4, C12, C14, O8, C9, O1, N7, O10

---

10
C2H2N4O2
C 0.393 -0.036 0.071
O -3.009 0.238 -0.556
N -1.859 -0.138 -0.741
N 1.344 0.414 0.983
O -1.495 -0.864 -1.657
N 3.598 -0.250 0.688
H 0.688 -0.678 -0.750
N 2.506 0.023 0.763
C -0.882 0.329 0.213
H -1.283 0.960 0.986

Bonds of each atom but hydrogen, with their lengths:
C1: N4 1.392, H7 1.083, C9 1.334
O2: N3 1.224
N3: O2 1.224, O5 1.224, C9 1.443
N4: C1 1.392, N8 1.246
O5: N3 1.224
N6: N8 1.128
N8: N4 1.246, N6 1.128
C9: C1 1.334, N3 1.443, H10 1.075

Double bonds: C1=C9, N3=O5, N4=N8, N6=N8

C1=C9 E: N4 and N3 on opposite sides

SMILES: [N-]=[N+]=N/C=C/[N+](=O)[O-]

Atoms in the order of the SMILES: N6, N8, N4, C1, C9, N3, O5, O2

---

21
C8H11NO
O -1.089 -0.374 1.239
H 0.474 2.062 -3.049
C 0.709 0.023 -2.087
H -1.886 -0.531 3.051
H 1.645 0.362 -1.643
C -0.805 1.345 -1.319
C -0.087 1.207 -2.680
C 0.060 -0.451 0.382
H -0.774 0.869 -3.455
C 1.482 -1.152 2.814
C 0.143 -0.967 3.260
H -1.865 1.583 -1.315
H 0.907 -0.838 -2.721
N 2.591 -1.317 2.516
C -0.941 -0.628 2.535
H -1.164 -0.807 -1.329
H 0.813 0.259 0.729
H 0.479 -1.457 0.430
H -0.020 -1.119 4.316
H -0.280 2.041 -0.664
C -0.389 -0.109 -1.008

Bonds of each atom but hydrogen, with their lengths:
O1: C8 1.435, C15 1.329
C3: H5 1.090, C7 1.545, H13 1.087, C21 1.545
C6: C7 1.545, H12 1.086, H20 1.090, C21 1.544
C7: H2 1.087, C3 1.545, C6 1.545, H9 1.089
C8: O1 1.435, H17 1.092, H18 1.091, C21 1.500
C10: C11 1.423, N14 1.160
C11: C10 1.423, C15 1.347, H19 1.079
N14: C10 1.160
C15: O1 1.329, H4 1.081, C11 1.347
C21: C3 1.545, C6 1.544, C8 1.500, H16 1.091

Double bond: C11=C15
Triple bond: C10#N14

C11=C15 Z: C10 and O1 on the same side

SMILES: N#C/C=C\OCC1CCC1

Atoms in the order of the SMILES: N14, C10, C11, C15, O1, C8, C21, C6, C7, C3